Computed effects of one substituent (gas phase, 298.15 K, machine-learned potential, ±0.02 eV)

Bond dissociation enthalpy:

| substituent | molecule | product | bond dissociation enthalpy (eV) |
| --- | --- | --- | --- |
| H | N#CCC(=O)CO | N#CCC(=O)[CH]O + [H] | 3.432 |
| 4-nitrophenyl | N#CCC(=O)C(O)c1ccc([N+](=O)[O-])cc1 | N#CCC(=O)[C](O)c1ccc([N+](=O)[O-])cc1 + [H] | 3.296 |
| nitro | N#CCC(=O)C(O)[N+](=O)[O-] | N#CCC(=O)[C](O)[N+](=O)[O-] + [H] | 3.740 |
| methoxymethyl | COCC(O)C(=O)CC#N | COC[C](O)C(=O)CC#N + [H] | 3.415 |
| carboxy | N#CCC(=O)C(O)C(=O)O | N#CCC(=O)[C](O)C(=O)O + [H] | 3.329 |
| isopropyl | CC(C)C(O)C(=O)CC#N | CC(C)[C](O)C(=O)CC#N + [H] | 3.422 |

| substituent | molecule | product | bond dissociation enthalpy (eV) |
| --- | --- | --- | --- |
| chloromethyl | NC(O)(CCCl)OC(F)(F)F | N[C](O)OC(F)(F)F + [CH2]CCl | 3.736 |
| formyl | NC(O)(CC=O)OC(F)(F)F | N[C](O)OC(F)(F)F + [CH2]C=O | 3.533 |
| silyl | NC(O)(C[SiH3])OC(F)(F)F | N[C](O)OC(F)(F)F + [CH2][SiH3] | 3.679 |
| phenyl | NC(O)(Cc1ccccc1)OC(F)(F)F | N[C](O)OC(F)(F)F + [CH2]c1ccccc1 | 3.332 |
| hydroxymethyl | NC(O)(CCO)OC(F)(F)F | N[C](O)OC(F)(F)F + [CH2]CO | 3.953 |
| H | CC(N)(O)OC(F)(F)F | [CH3] + N[C](O)OC(F)(F)F | 3.823 |

Deprotonation enthalpy:

| substituent | molecule | product | deprotonation enthalpy (eV) |
| --- | --- | --- | --- |
| benzyl | O=C(CCc1ccccc1)CC(O)CCl | O=C([CH-]C(O)CCl)CCc1ccccc1 | 15.075 |
| 2-furyl | O=C(Cc1ccco1)CC(O)CCl | O=C([CH-]C(O)CCl)Cc1ccco1 | 15.063 |
| nitro | O=C(CC(O)CCl)C[N+](=O)[O-] | O=C([CH-]C(O)CCl)C[N+](=O)[O-] | 14.555 |
| H | CC(=O)CC(O)CCl | CC(=O)[CH-]C(O)CCl | 15.224 |
| trifluoromethyl | O=C(CC(O)CCl)CC(F)(F)F | O=C([CH-]C(O)CCl)CC(F)(F)F | 14.762 |
| trifluoromethoxy | O=C(COC(F)(F)F)CC(O)CCl | O=C([CH-]C(O)CCl)COC(F)(F)F | 14.734 |
| trimethylsilyl | C[Si](C)(C)CC(=O)CC(O)CCl | C[Si](C)(C)CC(=O)[CH-]C(O)CCl | 15.170 |